## Bond strengths (computed, gas phase, 298.15 K, ±0.4 kcal/mol)

### CSCC(N)CN

{"bond": "C-S", "radicals_formed": "methyl radical ([CH3]) + NCC(N)C[S]", "bond_dissociation_enthalpy_kcal_per_mol": 73.1}
{"bond": "C-S", "radicals_formed": "C[S] + [CH2]C(N)CN", "bond_dissociation_enthalpy_kcal_per_mol": 73.7}
{"bond": "C-C", "radicals_formed": "CSC[CH]N + [CH2]N", "bond_dissociation_enthalpy_kcal_per_mol": 74.6}
{"bond": "C-C", "radicals_formed": "[CH2]SC + N[CH]CN", "bond_dissociation_enthalpy_kcal_per_mol": 74.9}
{"bond": "C-N", "radicals_formed": "[CH2]C(N)CSC + amino radical ([NH2])", "bond_dissociation_enthalpy_kcal_per_mol": 86.5}
{"bond": "C-N", "radicals_formed": "CSC[CH]CN + amino radical ([NH2])", "bond_dissociation_enthalpy_kcal_per_mol": 86.8}
{"bond": "C-H", "radicals_formed": "CSCC(N)[CH]N + hydrogen atom ([H])", "bond_dissociation_enthalpy_kcal_per_mol": 90.6}
{"bond": "C-H", "radicals_formed": "CSC[C](N)CN + hydrogen atom ([H])", "bond_dissociation_enthalpy_kcal_per_mol": 90.6}
{"bond": "C-H", "radicals_formed": "[CH2]SCC(N)CN + hydrogen atom ([H])", "bond_dissociation_enthalpy_kcal_per_mol": 93.1}
{"bond": "C-H", "radicals_formed": "CS[CH]C(N)CN + hydrogen atom ([H])", "bond_dissociation_enthalpy_kcal_per_mol": 93.8}
{"bond": "N-H", "radicals_formed": "CSCC(N)C[NH] + hydrogen atom ([H])", "bond_dissociation_enthalpy_kcal_per_mol": 99.3}
{"bond": "N-H", "radicals_formed": "CSCC([NH])CN + hydrogen atom ([H])", "bond_dissociation_enthalpy_kcal_per_mol": 101.4}

### CSCC(N)CS

{"bond": "C-S", "radicals_formed": "methyl radical ([CH3]) + NC(C[S])CS", "bond_dissociation_enthalpy_kcal_per_mol": 73.8}
{"bond": "C-S", "radicals_formed": "C[S] + [CH2]C(N)CS", "bond_dissociation_enthalpy_kcal_per_mol": 74.2}
{"bond": "C-C", "radicals_formed": "[CH2]SC + N[CH]CS", "bond_dissociation_enthalpy_kcal_per_mol": 74.9}
{"bond": "C-S", "radicals_formed": "[CH2]C(N)CSC + sulfanyl radical ([SH])", "bond_dissociation_enthalpy_kcal_per_mol": 75.9}
{"bond": "C-C", "radicals_formed": "CSC[CH]N + [CH2]S", "bond_dissociation_enthalpy_kcal_per_mol": 76.0}
{"bond": "C-N", "radicals_formed": "CSC[CH]CS + amino radical ([NH2])", "bond_dissociation_enthalpy_kcal_per_mol": 85.7}
{"bond": "S-H", "radicals_formed": "CSCC(N)C[S] + hydrogen atom ([H])", "bond_dissociation_enthalpy_kcal_per_mol": 87.1}
{"bond": "C-H", "radicals_formed": "CSC[C](N)CS + hydrogen atom ([H])", "bond_dissociation_enthalpy_kcal_per_mol": 88.5}
{"bond": "C-H", "radicals_formed": "CS[CH]C(N)CS + hydrogen atom ([H])", "bond_dissociation_enthalpy_kcal_per_mol": 93.2}
{"bond": "C-H", "radicals_formed": "[CH2]SCC(N)CS + hydrogen atom ([H])", "bond_dissociation_enthalpy_kcal_per_mol": 93.7}
{"bond": "C-H", "radicals_formed": "CSCC(N)[CH]S + hydrogen atom ([H])", "bond_dissociation_enthalpy_kcal_per_mol": 94.5}
{"bond": "N-H", "radicals_formed": "CSCC([NH])CS + hydrogen atom ([H])", "bond_dissociation_enthalpy_kcal_per_mol": 101.0}

### CSCC(N)CSC

{"bond": "C-S", "radicals_formed": "methyl radical ([CH3]) + CSCC(N)C[S]", "bond_dissociation_enthalpy_kcal_per_mol": 72.3}
{"bond": "C-S", "radicals_formed": "C[S] + [CH2]C(N)CSC", "bond_dissociation_enthalpy_kcal_per_mol": 72.9}
{"bond": "C-C", "radicals_formed": "[CH2]SC + CSC[CH]N", "bond_dissociation_enthalpy_kcal_per_mol": 73.3}
{"bond": "C-N", "radicals_formed": "CSC[CH]CSC + amino radical ([NH2])", "bond_dissociation_enthalpy_kcal_per_mol": 84.3}
{"bond": "C-H", "radicals_formed": "CSC[C](N)CSC + hydrogen atom ([H])", "bond_dissociation_enthalpy_kcal_per_mol": 87.9}
{"bond": "C-H", "radicals_formed": "CS[CH]C(N)CSC + hydrogen atom ([H])", "bond_dissociation_enthalpy_kcal_per_mol": 92.4}
{"bond": "C-H", "radicals_formed": "[CH2]SCC(N)CSC + hydrogen atom ([H])", "bond_dissociation_enthalpy_kcal_per_mol": 93.4}
{"bond": "N-H", "radicals_formed": "CSCC([NH])CSC + hydrogen atom ([H])", "bond_dissociation_enthalpy_kcal_per_mol": 100.9}

### CSCC(N)C[N+](=O)[O-]

{"bond": "C-N", "radicals_formed": "[CH2]C(N)CSC + O=[N+][O-]", "bond_dissociation_enthalpy_kcal_per_mol": 61.6}
{"bond": "C-C", "radicals_formed": "[CH2]SC + N[CH]C[N+](=O)[O-]", "bond_dissociation_enthalpy_kcal_per_mol": 72.8}
{"bond": "C-S", "radicals_formed": "methyl radical ([CH3]) + NC(C[S])C[N+](=O)[O-]", "bond_dissociation_enthalpy_kcal_per_mol": 73.8}
{"bond": "C-S", "radicals_formed": "C[S] + [CH2]C(N)C[N+](=O)[O-]", "bond_dissociation_enthalpy_kcal_per_mol": 74.6}
{"bond": "C-C", "radicals_formed": "CSC[CH]N + [CH2][N+](=O)[O-]", "bond_dissociation_enthalpy_kcal_per_mol": 81.9}
{"bond": "C-N", "radicals_formed": "CSC[CH]C[N+](=O)[O-] + amino radical ([NH2])", "bond_dissociation_enthalpy_kcal_per_mol": 85.2}
{"bond": "C-H", "radicals_formed": "CSC[C](N)C[N+](=O)[O-] + hydrogen atom ([H])", "bond_dissociation_enthalpy_kcal_per_mol": 88.3}
{"bond": "C-H", "radicals_formed": "CS[CH]C(N)C[N+](=O)[O-] + hydrogen atom ([H])", "bond_dissociation_enthalpy_kcal_per_mol": 93.2}
{"bond": "C-H", "radicals_formed": "[CH2]SCC(N)C[N+](=O)[O-] + hydrogen atom ([H])", "bond_dissociation_enthalpy_kcal_per_mol": 94.0}
{"bond": "C-H", "radicals_formed": "CSCC(N)[CH][N+](=O)[O-] + hydrogen atom ([H])", "bond_dissociation_enthalpy_kcal_per_mol": 97.0}
{"bond": "N-H", "radicals_formed": "CSCC([NH])C[N+](=O)[O-] + hydrogen atom ([H])", "bond_dissociation_enthalpy_kcal_per_mol": 100.8}